Bond dissociation enthalpy by substituent (computed, gas phase, 298.15 K, machine-learned potential, ±2 kJ/mol)

substituent	molecule	product	bond dissociation enthalpy (kJ/mol)
H	CNc1cccc(SC)c1	CNc1cc[c]c(SC)c1 + [H]	469.6
fluoro	CSc1cccc(NCF)c1	CSc1[c]ccc(NCF)c1 + [H]	470.1
vinyl	C=CCNc1cccc(SC)c1	C=CCNc1cc[c]c(SC)c1 + [H]	471.5
dimethylamino	CSc1cccc(NCN(C)C)c1	CSc1[c]ccc(NCN(C)C)c1 + [H]	472.0
bromo	CSc1cccc(NCBr)c1	CSc1[c]ccc(NCBr)c1 + [H]	473.5
hydroxymethyl	CSc1cccc(NCCO)c1	CSc1[c]ccc(NCCO)c1 + [H]	473.6
chloro	CSc1cccc(NCCl)c1	CSc1[c]ccc(NCCl)c1 + [H]	473.6
methyl	CCNc1cccc(SC)c1	CCNc1cc[c]c(SC)c1 + [H]	473.8
acetamido	CSc1cccc(NCNC(C)=O)c1	CSc1[c]ccc(NCNC(C)=O)c1 + [H]	473.9
mercapto	CSc1cccc(NCS)c1	CSc1[c]ccc(NCS)c1 + [H]	473.9
amino	CSc1cccc(NCN)c1	CSc1[c]ccc(NCN)c1 + [H]	473.9
acetyl	CSc1cccc(NCC(C)=O)c1	CSc1[c]ccc(NCC(C)=O)c1 + [H]	474.0
formyl	CSc1cccc(NCC=O)c1	CSc1[c]ccc(NCC=O)c1 + [H]	474.0
cyano	CSc1cccc(NCC#N)c1	CSc1[c]ccc(NCC#N)c1 + [H]	474.0
trifluoromethyl	CSc1cccc(NCC(F)(F)F)c1	CSc1[c]ccc(NCC(F)(F)F)c1 + [H]	474.3
methylthio	CSCNc1cccc(SC)c1	CSCNc1cc[c]c(SC)c1 + [H]	474.4
methoxycarbonyl	COC(=O)CNc1cccc(SC)c1	COC(=O)CNc1cc[c]c(SC)c1 + [H]	474.6
hydroxy	CSc1cccc(NCO)c1	CSc1[c]ccc(NCO)c1 + [H]	474.6
methoxy	COCNc1cccc(SC)c1	COCNc1cc[c]c(SC)c1 + [H]	478.0
phenyl	CSc1cccc(NCc2ccccc2)c1	CSc1[c]ccc(NCc2ccccc2)c1 + [H]	478.3